Conformers (computed, isolated molecules, atoms numbered as in the SMILES, hydrogens last, machine-learned potential, ±0.1 kcal/mol):

COC(=O)O/N=C(\c1nnn[nH]1)[C@H](C=O)[C@H](O)/C=N/O:

conformer: shape | ΔE (kcal/mol)
1: C1-O2-C3-O4 0°; O2-C3-O5-N6 -179°; C3-O5-N6-C7 177°; N6-C7-C8-N9 173°; N6-C7-C13-C14 106°; hydrogen bond O17-H···N19 2.02 Å | 0.00
2: C1-O2-C3-O4 -1°; O2-C3-O5-N6 176°; C3-O5-N6-C7 174°; N6-C7-C8-N9 -174°; N6-C7-C13-C14 22°; hydrogen bond O17-H···O15 2.06 Å | 0.39
3: C1-O2-C3-O4 0°; O2-C3-O5-N6 -176°; C3-O5-N6-C7 -176°; N6-C7-C8-N9 169°; N6-C7-C13-C14 -117°; hydrogen bond O17-H···N19 2.02 Å | 0.41
4: C1-O2-C3-O4 -1°; O2-C3-O5-N6 177°; C3-O5-N6-C7 176°; N6-C7-C8-N9 -159°; N6-C7-C13-C14 -103°; hydrogen bond O17-H···N9 2.15 Å | 1.35
5: C1-O2-C3-O4 0°; O2-C3-O5-N6 179°; C3-O5-N6-C7 179°; N6-C7-C8-N9 -180°; N6-C7-C13-C14 -114° | 1.88

CC(C)CC(=O)N(C)CN:

1: C1-C2-C4-C5 -70°; C2-C4-C5-O6 -8°; C4-C5-N7-C8 -10°; C5-N7-C9-N10 71°; N7-C9-N10-H25 -62° | 0.00
2: C1-C2-C4-C5 -68°; C2-C4-C5-O6 -20°; C4-C5-N7-C8 21°; C5-N7-C9-N10 -78°; N7-C9-N10-H25 77° | 0.24
3: C1-C2-C4-C5 -179°; C2-C4-C5-O6 -105°; C4-C5-N7-C8 14°; C5-N7-C9-N10 -72°; N7-C9-N10-H25 62° | 0.32
4: C1-C2-C4-C5 -71°; C2-C4-C5-O6 -3°; C4-C5-N7-C8 -18°; C5-N7-C9-N10 77°; N7-C9-N10-H25 166° | 0.60
5: C1-C2-C4-C5 -178°; C2-C4-C5-O6 -101°; C4-C5-N7-C8 179°; C5-N7-C9-N10 88°; N7-C9-N10-H25 -58° | 0.80

COC(=O)/N=C/C=C\C1CCC1:

1: C1-O2-C3-O4 -1°; O2-C3-N5-C6 -177°; N5-C6-C7-C8 179°; C7-C8-C9-C10 -129° | 0.00
2: C1-O2-C3-O4 0°; O2-C3-N5-C6 -172°; N5-C6-C7-C8 -180°; C7-C8-C9-C10 130° | 0.99
3: C1-O2-C3-O4 0°; O2-C3-N5-C6 -176°; N5-C6-C7-C8 -180°; C7-C8-C9-C10 133° | 1.00
4: C1-O2-C3-O4 -1°; O2-C3-N5-C6 -162°; N5-C6-C7-C8 180°; C7-C8-C9-C10 -55° | 2.81